**Isomers of C8H16ClP, calculated (gas phase, 298.15 K, machine-learned potential, ±1.9 kJ/mol)**

isomer: enthalpy above the lowest of these (kJ/mol)
CP(C)[C@H](Cl)CCC1CC1: 87.9
CP(C)[C@H]1CC[C@H](CCl)C1: 0.0